Conformers (computed, gas phase, atoms numbered as in the SMILES, hydrogens last, ±0.004 eV)

CC(=O)N[C@@H](C=O)CC1CC1:

| conformer | shape | energy above the lowest (eV) |
| --- | --- | --- |
| 1 | C1-C2-N4-C5 -175°; C2-N4-C5-C6 159°; N4-C5-C6-O7 1°; N4-C5-C8-C9 -60°; C5-C8-C9-C10 -87° | 0.000 |
| 2 | C1-C2-N4-C5 -180°; C2-N4-C5-C6 169°; N4-C5-C6-O7 3°; N4-C5-C8-C9 -55°; C5-C8-C9-C10 90° | 0.004 |
| 3 | C1-C2-N4-C5 -175°; C2-N4-C5-C6 160°; N4-C5-C6-O7 3°; N4-C5-C8-C9 168°; C5-C8-C9-C10 -76° | 0.012 |
| 4 | C1-C2-N4-C5 -176°; C2-N4-C5-C6 158°; N4-C5-C6-O7 6°; N4-C5-C8-C9 171°; C5-C8-C9-C10 160° | 0.025 |
| 5 | C1-C2-N4-C5 -173°; C2-N4-C5-C6 141°; N4-C5-C6-O7 6°; N4-C5-C8-C9 61°; C5-C8-C9-C10 -90° | 0.036 |

C[C@@H]1C[C@@H]2N(C)CCC[C@@]2(Cl)O[C@H](C(F)F)N1:

| conformer | shape | energy above the lowest (eV) |
| --- | --- | --- |
| 1 | O12-C13-C14-F15 51°; C3 on C4 equatorial; C6 on N5 axial; Cl11 on C10 axial; O12 on C10 equatorial | 0.000 |
| 2 | O12-C13-C14-F15 158°; C3 on C4 equatorial; C6 on N5 axial; Cl11 on C10 axial; O12 on C10 equatorial | 0.005 |
| 3 | O12-C13-C14-F15 59°; C3 on C4 equatorial; C6 on N5 equatorial; Cl11 on C10 axial; O12 on C10 equatorial | 0.051 |
| 4 | O12-C13-C14-F15 -66° | 0.091 |
| 5 | O12-C13-C14-F15 64° | 0.223 |

C[C@@H]1C[C@@H]2N(C)CCC[C@]2(Cl)O[C@@H](C(F)F)N1:

| conformer | shape | energy above the lowest (eV) |
| --- | --- | --- |
| 1 | O12-C13-C14-F15 -174°; C3 on C4 axial; C6 on N5 equatorial; Cl11 on C10 axial; O12 on C10 equatorial | 0.000 |
| 2 | O12-C13-C14-F15 -71°; C3 on C4 axial; C6 on N5 equatorial; Cl11 on C10 axial; O12 on C10 equatorial | 0.016 |
| 3 | O12-C13-C14-F15 175°; C3 on C4 equatorial; C6 on N5 equatorial; Cl11 on C10 equatorial; O12 on C10 axial | 0.057 |
| 4 | O12-C13-C14-F15 76° | 0.062 |
| 5 | O12-C13-C14-F15 58°; C3 on C4 axial; C6 on N5 equatorial; Cl11 on C10 axial; O12 on C10 equatorial | 0.139 |

C[C@@H]1C[C@@H]2N(C)CCC[C@]2(Cl)O[C@H](C(F)F)N1:

| conformer | shape | energy above the lowest (eV) |
| --- | --- | --- |
| 1 | O12-C13-C14-F15 170°; C3 on C4 axial; C6 on N5 axial; Cl11 on C10 axial; O12 on C10 equatorial | 0.000 |
| 2 | O12-C13-C14-F15 -61°; C3 on C4 axial; C6 on N5 axial; Cl11 on C10 axial; O12 on C10 equatorial | 0.024 |
| 3 | O12-C13-C14-F15 -66°; C3 on C4 axial; C6 on N5 equatorial; Cl11 on C10 axial; O12 on C10 equatorial | 0.075 |
| 4 | O12-C13-C14-F15 64°; C3 on C4 axial; C6 on N5 equatorial; Cl11 on C10 axial; O12 on C10 equatorial | 0.207 |
| 5 | O12-C13-C14-F15 -65° | 0.215 |

C[C@@H]1C[C@H]2N(C)CCC[C@@]2(Cl)O[C@@H](C(F)F)N1:

| conformer | shape | energy above the lowest (eV) |
| --- | --- | --- |
| 1 | O12-C13-C14-F15 72°; C3 on C4 axial; C6 on N5 axial; Cl11 on C10 axial; O12 on C10 equatorial | 0.000 |
| 2 | O12-C13-C14-F15 -177°; C3 on C4 axial; C6 on N5 axial; Cl11 on C10 axial; O12 on C10 equatorial | 0.072 |
| 3 | O12-C13-C14-F15 171°; C3 on C4 axial; C6 on N5 axial; Cl11 on C10 axial; O12 on C10 equatorial | 0.112 |
| 4 | O12-C13-C14-F15 58°; C3 on C4 axial; C6 on N5 axial; Cl11 on C10 axial; O12 on C10 equatorial | 0.141 |
| 5 | O12-C13-C14-F15 -176° | 0.158 |

N[C@@H](Br)CS:

| conformer | shape | energy above the lowest (eV) |
| --- | --- | --- |
| 1 | H6-N1-C2-Br3 -69°; N1-C2-C4-S5 -54°; C2-C4-S5-H11 -67° | 0.000 |
| 2 | H6-N1-C2-Br3 65°; N1-C2-C4-S5 69°; C2-C4-S5-H11 -54° | 0.046 |
| 3 | H6-N1-C2-Br3 61°; N1-C2-C4-S5 169°; C2-C4-S5-H11 65° | 0.073 |
| 4 | H6-N1-C2-Br3 -62°; N1-C2-C4-S5 60°; C2-C4-S5-H11 151° | 0.119 |
| 5 | H6-N1-C2-Br3 65°; N1-C2-C4-S5 69°; C2-C4-S5-H11 89° | 0.124 |